# Vibrations (computed, gas phase, harmonic)

## CO/C(=C\Sc1cccnc1)c1c(CCO)cc(Cl)c(OC)c1Br, C17H17BrClNO3S

Frequencies (harmonic, cm-1): 14, 28, 32, 42, 63, 66, 75, 83, 91, 106, 128, 145, 154, 158, 165, 177, 194, 200, 209, 210, 244, 263, 270, 289, 318, 336, 352, 386, 406, 428, 432, 456, 481, 511, 546, 582, 597, 610, 633, 684, 710, 720, 721, 742, 772, 776, 790, 796, 811, 818, 871, 900, 944, 963, 972, 1001, 1034, 1043, 1048, 1053, 1056, 1094, 1098, 1126, 1139, 1148, 1179, 1180, 1181, 1203, 1213, 1215, 1229, 1246, 1270, 1276, 1301, 1314, 1324, 1348, 1360, 1407, 1412, 1439, 1454, 1464, 1487, 1496, 1502, 1503, 1504, 1506, 1508, 1509, 1517, 1581, 1609, 1622, 1624, 1665, 3018, 3031, 3037, 3054, 3063, 3105, 3105, 3113, 3162, 3163, 3187, 3190, 3192, 3194, 3202, 3212, 3634
Zero-point energy: 817.1 kJ/mol
Entropy at 298.15 K (vibrations below 60 cm^-1 counted as 60): 706.0 J/(mol K)
Rotational constants (GHz): 0.281, 0.109, 0.087

## COC(=O)[C@@H]1C(=O)N[C@@H]1S(C)(=O)=O, C6H9NO5S

Frequencies (harmonic, cm-1): 36, 66, 94, 120, 124, 159, 163, 195, 205, 244, 275, 297, 333, 376, 407, 431, 497, 519, 535, 603, 685, 697, 773, 807, 827, 913, 951, 986, 997, 999, 1042, 1096, 1149, 1162, 1182, 1185, 1222, 1267, 1287, 1313, 1352, 1364, 1365, 1378, 1458, 1472, 1481, 1498, 1506, 1776, 1888, 3058, 3071, 3091, 3101, 3157, 3165, 3179, 3193, 3611
Zero-point energy: 427.0 kJ/mol
Entropy at 298.15 K (vibrations below 60 cm^-1 counted as 60): 478.9 J/(mol K)
Rotational constants (GHz): 0.999, 0.686, 0.497

## C=C[C@@H]1[C@@H]2CC[C@H](C[C@@H](O)OC)C[C@@H]2C[C@@]2(CN)CCCCC[C@@H]12, C21H37NO2

Frequencies (harmonic, cm-1): 18, 39, 48, 54, 76, 82, 99, 112, 130, 137, 154, 170, 183, 188, 205, 218, 224, 239, 252, 265, 269, 277, 310, 324, 332, 342, 360, 374, 387, 397, 399, 418, 423, 468, 505, 508, 517, 550, 576, 596, 610, 634, 659, 709, 738, 790, 801, 821, 830, 835, 840, 862, 878, 898, 908, 922, 928, 935, 946, 957, 968, 975, 998, 999, 1020, 1026, 1031, 1049, 1053, 1065, 1075, 1087, 1092, 1100, 1106, 1111, 1125, 1135, 1138, 1141, 1158, 1164, 1170, 1182, 1186, 1189, 1198, 1210, 1222, 1228, 1239, 1253, 1260, 1268, 1282, 1296, 1301, 1305, 1314, 1318, 1322, 1328, 1330, 1337, 1340, 1343, 1345, 1357, 1363, 1376, 1381, 1386, 1390, 1394, 1401, 1402, 1403, 1407, 1414, 1418, 1419, 1423, 1443, 1460, 1476, 1480, 1481, 1485, 1489, 1491, 1493, 1499, 1500, 1503, 1505, 1519, 1523, 1524, 1658, 1687, 2985, 2991, 2997, 3003, 3009, 3010, 3010, 3012, 3014, 3015, 3018, 3020, 3024, 3025, 3029, 3030, 3037, 3040, 3054, 3056, 3061, 3067, 3068, 3072, 3075, 3077, 3092, 3094, 3096, 3120, 3129, 3138, 3147, 3227, 3506, 3589, 3810
Zero-point energy: 1471.5 kJ/mol
Entropy at 298.15 K (vibrations below 60 cm^-1 counted as 60): 685.6 J/(mol K)
Rotational constants (GHz): 0.468, 0.112, 0.099

## CC(=O)[C@@H](N)[C@@]12CCCC[C@]1(C#N)CCC[C@H]2C, C15H24N2O

Frequencies (harmonic, cm-1): 69, 95, 112, 120, 139, 149, 177, 184, 200, 216, 237, 250, 254, 262, 287, 318, 335, 346, 356, 370, 386, 395, 440, 478, 485, 510, 538, 558, 569, 607, 634, 637, 698, 769, 794, 810, 856, 863, 879, 890, 905, 939, 953, 966, 976, 983, 1012, 1015, 1024, 1032, 1044, 1060, 1077, 1091, 1114, 1122, 1130, 1152, 1176, 1190, 1198, 1214, 1219, 1230, 1251, 1282, 1304, 1314, 1324, 1339, 1351, 1365, 1371, 1378, 1382, 1393, 1396, 1399, 1400, 1407, 1418, 1424, 1474, 1485, 1488, 1496, 1500, 1501, 1507, 1510, 1515, 1521, 1530, 1664, 1761, 2270, 3035, 3039, 3039, 3040, 3047, 3047, 3050, 3053, 3059, 3068, 3077, 3080, 3085, 3086, 3091, 3105, 3108, 3115, 3122, 3137, 3137, 3169, 3487, 3570
Zero-point energy: 984.9 kJ/mol
Entropy at 298.15 K (vibrations below 60 cm^-1 counted as 60): 540.7 J/(mol K)
Rotational constants (GHz): 0.573, 0.423, 0.398